Computed proton affinities (gas phase, 298.15 K, machine-learned potential, ±2 kJ/mol):

**C[Si](C)(C)CSc1nnc(C(F)(F)F)[nH]1**

| ion formed | atom | proton affinity (kJ/mol) |
| --- | --- | --- |
| C[Si](C)(C)CSc1[nH]c(C(F)(F)F)n[nH+]1 | N | 924.0 |
| C[Si](C)(C)CSc1n[nH+]c(C(F)(F)F)[nH]1 | N | 905.1 |
| C[Si](C)(C)C[SH+]c1nnc(C(F)(F)F)[nH]1 | S | 786.5 |

**CC(C)CC(=O)NCC(C)(C)C**

| ion formed | atom | proton affinity (kJ/mol) |
| --- | --- | --- |
| CC(C)CC(=[OH+])NCC(C)(C)C | O | 919.9 |

**CC(=CC(N)=O)C(=O)O**

| ion formed | atom | proton affinity (kJ/mol) |
| --- | --- | --- |
| CC(=CC(N)=[OH+])C(=O)O | O | 916.7 |

**CP(C)C=CC=NC#N**

| ion formed | atom | proton affinity (kJ/mol) |
| --- | --- | --- |
| C[PH+](C)C=CC=NC#N | P | 898.5 |
| CP(C)C=CC=[NH+]C#N | N | 881.3 |
| CP(C)C=CC=NC#[NH+] | N | 879.2 |

**O=C(Cc1ccccc1)c1cccc(CO)c1**

| ion formed | atom | proton affinity (kJ/mol) |
| --- | --- | --- |
| OCc1cccc(C(=[OH+])Cc2ccccc2)c1 | O | 901.3 |
| O=C(Cc1ccccc1)c1cccc(C[OH2+])c1 | O | 817.6 |

**Nc1cccnc1O**

| ion formed | atom | proton affinity (kJ/mol) |
| --- | --- | --- |
| Nc1ccc[nH+]c1O | N | 924.3 |
| [NH3+]c1cccnc1O | N | 869.8 |

**CC#CCC(=O)OOC**

| ion formed | atom | proton affinity (kJ/mol) |
| --- | --- | --- |
| CC#CCC(=[OH+])OOC | O | 839.2 |

**COC(=O)C1CCC([N+](=O)[O-])CC1**

| ion formed | atom | proton affinity (kJ/mol) |
| --- | --- | --- |
| C[OH+]C(=O)C1CCC([N+](=O)[O-])CC1 | O | 790.4 |